Enthalpies of homolysis, calculated (isolated molecules, 298.15 K, from a machine-learned potential, ±2 kJ/mol):

**CCC(CC#N)C(=O)NCO**

| bond | radicals formed | enthalpy of homolysis (kJ/mol) |
| --- | --- | --- |
| C-C | methyl radical ([CH3]) + [CH2]C(CC#N)C(=O)NCO | 378.0 |
| C-C | ethyl radical ([CH2]C) + N#CC[CH]C(=O)NCO | 353.5 |
| C-C | CC[CH]C(=O)NCO + [CH2]C#N | 320.6 |
| C-C | [CH2]C(CC)C(=O)NCO + [C]#N | 506.8 |
| C-C | CC[CH]CC#N + O=[C]NCO | 370.9 |
| C-N | CCC([C]=O)CC#N + [NH]CO | 412.7 |
| C-N | CCC(CC#N)C([NH])=O + [CH2]O | 415.6 |
| C-O | [CH2]NC(=O)C(CC)CC#N + hydroxyl radical ([OH]) | 386.3 |
| C-H | [CH2]CC(CC#N)C(=O)NCO + hydrogen atom ([H]) | 425.1 |
| C-H | C[CH]C(CC#N)C(=O)NCO + hydrogen atom ([H]) | 412.0 |
| C-H | CC[C](CC#N)C(=O)NCO + hydrogen atom ([H]) | 389.0 |
| C-H | CCC([CH]C#N)C(=O)NCO + hydrogen atom ([H]) | 391.2 |
| N-H | CCC(CC#N)C(=O)[N]CO + hydrogen atom ([H]) | 453.6 |
| C-H | CCC(CC#N)C(=O)N[CH]O + hydrogen atom ([H]) | 403.8 |
| O-H | CCC(CC#N)C(=O)NC[O] + hydrogen atom ([H]) | 451.0 |

**CCC(CC(=O)O)C(=O)NCN**

| bond | radicals formed | enthalpy of homolysis (kJ/mol) |
| --- | --- | --- |
| C-C | methyl radical ([CH3]) + [CH2]C(CC(=O)O)C(=O)NCN | 374.1 |
| C-C | ethyl radical ([CH2]C) + NCNC(=O)[CH]CC(=O)O | 351.1 |
| C-C | CC[CH]C(=O)NCN + [CH2]C(=O)O | 343.2 |
| C-C | [CH2]C(CC)C(=O)NCN + O=[C]O | 398.4 |
| C-O | CCC(C[C]=O)C(=O)NCN + hydroxyl radical ([OH]) | 460.8 |
| C-C | CC[CH]CC(=O)O + NCN[C]=O | 367.0 |
| C-N | CCC([C]=O)CC(=O)O + [NH]CN | 412.5 |
| C-N | CCC(CC(=O)O)C([NH])=O + [CH2]N | 385.7 |
| C-N | [CH2]NC(=O)C(CC)CC(=O)O + amino radical ([NH2]) | 349.5 |
| C-H | [CH2]CC(CC(=O)O)C(=O)NCN + hydrogen atom ([H]) | 422.8 |
| C-H | C[CH]C(CC(=O)O)C(=O)NCN + hydrogen atom ([H]) | 411.0 |
| C-H | CC[C](CC(=O)O)C(=O)NCN + hydrogen atom ([H]) | 387.1 |
| C-H | CCC([CH]C(=O)O)C(=O)NCN + hydrogen atom ([H]) | 393.4 |
| O-H | CCC(CC([O])=O)C(=O)NCN + hydrogen atom ([H]) | 461.8 |
| N-H | CCC(CC(=O)O)C(=O)[N]CN + hydrogen atom ([H]) | 449.0 |
| C-H | CCC(CC(=O)O)C(=O)N[CH]N + hydrogen atom ([H]) | 386.8 |
| N-H | CCC(CC(=O)O)C(=O)NC[NH] + hydrogen atom ([H]) | 427.3 |